# Tautomers (computed, isolated molecules, 298.15 K, ±1 to 3 kJ/mol)

tautomer A                        tautomer B                        ΔH (A to B) (kJ/mol)  ΔG (A to B) (kJ/mol)  B at equilibrium (%)
CN(CCCO)C(=O)CS                   CN(CCCO)C(O)C=S                   115.2                 115.9                 <1
CN(CCCO)C(=O)CS                   CN(CCCO)C(O)=CS                   85.8                  82.1                  <1
CS(=O)(=O)C1CC(Cc2ccccc2)C(=O)O1  CS(=O)(=O)C1CC(Cc2ccccc2)=C(O)O1  100.4                 98.6                  <1
Nc1cc(F)[nH]n1                    N=c1cc(F)[nH][nH]1                78.6                  80.6                  <1
Nc1cc(F)[nH]n1                    N=C1CC(F)=NN1                     46.3                  47.0                  <1
Nc1cc(F)[nH]n1                    Nc1cc(F)n[nH]1                    -4.5                  -5.7                  91
Nc1cc(F)[nH]n1                    NC1=NN=C(F)C1                     42.9                  43.2                  <1
NC(=O)C=O                         N=C(O)C=O                         45.0                  47.5                  <1
COc1ccc2cccc(C(N)=O)c2c1          COc1ccc2cccc(C(=N)O)c2c1          52.1                  52.8                  <1
CC(C)(C)C(O)=CC(=O)Cc1ccco1       CC(C)(C)C(=O)CC(O)=Cc1ccco1       30.9                  29.8                  <1
CC(C)(C)C(O)=CC(=O)Cc1ccco1       CC(C)(C)C(O)=CC(O)=Cc1ccco1       40.1                  41.0                  <1
CC(C)(C)C(O)=CC(=O)Cc1ccco1       CC(C)(C)C(=O)CC(=O)Cc1ccco1       10.1                  7.1                   5
CC(C)(C)C(O)=CC(=O)Cc1ccco1       CC(C)(C)C(=O)C=C(O)Cc1ccco1       -0.2                  -1.2                  62
Sc1coc(C2CC2)n1                   S=C1COC(C2CC2)=N1                 5.1                   7.7                   4
C1Cc2nn[nH]c2CO1                  C1Cc2[nH]nnc2CO1                  -2.8                  -2.7                  75
C1Cc2nn[nH]c2CO1                  C1Cc2n[nH]nc2CO1                  -20.4                 -20.0                 >99
CC(=O)c1cc(CO)cc(C(C)=O)c1        C=C(O)c1cc(CO)cc(C(C)=O)c1        51.8                  53.5                  <1
CC(=O)c1cc(CO)cc(C(C)=O)c1        C=C(O)c1cc(CO)cc(C(=C)O)c1        103.3                 106.5                 <1
COc1nc2ccc(Br)cc2[nH]1            COc1nc2cc(Br)ccc2[nH]1            -0.1                  -0.1                  51